# Geometry and vibrations, calculated (isolated molecules, Å, at the energy minimum)

## NC(=O)C[C@H](Cl)c1ccc(C(F)(F)F)cc1, C10H9ClF3NO

Vibrational wavenumbers, cm⁻¹: 6, 26, 38, 51, 83, 121, 141, 165, 202, 211, 253, 287, 307, 393, 407, 409, 423, 468, 526, 547, 584, 597, 612, 617, 644, 684, 751, 761, 804, 827, 857, 863, 891, 977, 987, 995, 1038, 1062, 1092, 1107, 1131, 1177, 1194, 1207, 1208, 1230, 1240, 1305, 1327, 1342, 1359, 1377, 1420, 1451, 1473, 1559, 1630, 1631, 1669, 1762, 3058, 3111, 3136, 3191, 3196, 3212, 3214, 3609, 3752
Zero-point energy: 112.9 kcal/mol
Entropy at 298.15 K (vibrations below 60 cm^-1 counted as 60): 523.6 J/(mol K)
Rotational constants (GHz): 0.771, 0.244, 0.210

25
NC(=O)C[C@H](Cl)c1ccc(C(F)(F)F)cc1 C10H9ClF3NO
H -0.9363 3.2141 1.0206
C -0.6370 -0.4861 -0.5731
H 2.6877 -1.1006 -0.8660
H 0.0217 -2.1357 2.3188
C -1.7390 0.2332 -1.3038
H -2.8671 2.0575 -1.2162
C 0.1942 -1.6686 1.3603
F 3.5608 -2.7515 0.7565
H 0.8159 -0.0278 -2.0802
C -0.8539 -1.0759 0.6719
H -1.8504 -1.0923 1.0913
O -0.2158 2.5337 -1.9747
H 0.3045 3.9127 0.0365
F 2.2157 -3.2759 2.3568
F 3.2027 -1.3656 2.3614
H -2.2709 1.5055 0.3518
C 0.6432 -0.4969 -1.1217
N -0.4870 3.3026 0.1309
C -2.0174 1.6056 -0.7038
C -0.8173 2.5108 -0.9172
C 1.4693 -1.6734 0.8032
H -1.4718 0.3530 -2.3490
Cl -3.2611 -0.7172 -1.2859
C 2.6121 -2.2724 1.5670
C 1.6973 -1.0887 -0.4356

## C[Si](C)(C)NC(=S)NC(N)=O, C5H13N3OSSi

Vibrational wavenumbers, cm⁻¹: 37, 60, 93, 97, 120, 131, 132, 163, 165, 190, 201, 224, 240, 288, 332, 350, 363, 472, 547, 607, 625, 646, 663, 685, 703, 706, 710, 757, 780, 786, 800, 867, 871, 875, 967, 989, 1113, 1180, 1289, 1290, 1298, 1316, 1418, 1451, 1461, 1462, 1463, 1471, 1481, 1532, 1564, 1639, 1770, 3028, 3031, 3032, 3109, 3109, 3113, 3113, 3138, 3140, 3417, 3603, 3619, 3730
Zero-point energy: 119.5 kcal/mol
Entropy at 298.15 K (vibrations below 60 cm^-1 counted as 60): 511.4 J/(mol K)
Rotational constants (GHz): 1.207, 0.519, 0.410

24
C[Si](C)(C)NC(=S)NC(N)=O C5H13N3OSSi
H 3.4815 -1.1531 -0.2642
H 0.9517 0.4141 2.7641
H -0.5186 0.9986 0.4530
N -0.1989 0.1580 -0.0249
C 1.7416 0.3422 2.0151
O -1.8753 2.2499 0.2891
N -2.0319 0.6626 -1.3661
N -3.5404 2.3933 -1.2412
C -0.9573 -0.1738 -1.0721
H 0.4192 -3.0380 0.3260
H -2.5762 0.3275 -2.1435
C 0.7525 -2.4158 1.1543
C 2.5656 -0.7567 -0.7076
H 2.7800 0.2469 -1.0766
H -0.0480 -2.3668 1.8933
H 2.6213 -0.0815 2.5014
C -2.4290 1.8084 -0.7028
H -3.7938 2.2123 -2.1947
H 1.9959 1.3533 1.6941
Si 1.2233 -0.7172 0.5735
H 1.6138 -2.8957 1.6236
H -3.7425 3.3100 -0.8861
H 2.2909 -1.3824 -1.5540
S -0.7255 -1.4962 -2.0539

## [N-]=[N+]=C[C@H]1CO1, C3H4N2O

Vibrational wavenumbers, cm⁻¹: 66, 175, 325, 372, 509, 536, 557, 793, 860, 961, 1088, 1146, 1163, 1175, 1201, 1291, 1328, 1478, 1540, 2134, 3108, 3150, 3201, 3249
Zero-point energy: 44.9 kcal/mol
Entropy at 298.15 K (vibrations below 60 cm^-1 counted as 60): 321.9 J/(mol K)
Rotational constants (GHz): 15.886, 1.919, 1.844

10
[N-]=[N+]=C[C@H]1CO1 C3H4N2O
C -0.8330 0.9476 -0.9811
H -0.6422 0.4804 -1.9399
H 0.8187 -1.3739 -0.7660
N 1.7075 -1.6102 2.1682
C 0.6851 -0.7756 0.1183
O -1.6146 0.1654 -0.0763
C -0.2169 0.3775 0.2121
H -1.0739 2.0023 -1.0101
H -0.0491 1.0265 1.0635
N 1.2183 -1.2399 1.2112

## C[C@H]([C@H]1CCCCS1)[C@@]1(P(C)C)CCCO[C@@H]1OCc1cnn[nH]1, C17H30N3O2PS

Vibrational wavenumbers, cm⁻¹: 27, 30, 53, 59, 65, 72, 109, 114, 121, 140, 162, 177, 187, 196, 202, 224, 227, 249, 254, 258, 282, 290, 299, 310, 322, 331, 338, 358, 383, 391, 404, 420, 452, 486, 494, 520, 551, 583, 608, 633, 662, 691, 695, 698, 718, 725, 748, 775, 826, 834, 843, 846, 859, 878, 879, 887, 903, 910, 917, 962, 966, 967, 975, 978, 996, 998, 1015, 1038, 1040, 1067, 1071, 1077, 1084, 1095, 1105, 1113, 1123, 1133, 1134, 1147, 1163, 1188, 1198, 1204, 1228, 1238, 1239, 1268, 1282, 1292, 1301, 1315, 1317, 1321, 1323, 1330, 1342, 1350, 1368, 1371, 1379, 1384, 1386, 1387, 1392, 1395, 1406, 1413, 1416, 1429, 1462, 1468, 1469, 1472, 1476, 1478, 1481, 1487, 1494, 1496, 1497, 1501, 1509, 1512, 1524, 1620, 2965, 2984, 3006, 3011, 3023, 3028, 3030, 3031, 3032, 3037, 3039, 3041, 3047, 3051, 3074, 3079, 3085, 3098, 3101, 3102, 3110, 3112, 3114, 3121, 3122, 3129, 3132, 3161, 3274, 3592
Zero-point energy: 293.2 kcal/mol
Entropy at 298.15 K (vibrations below 60 cm^-1 counted as 60): 685.5 J/(mol K)
Rotational constants (GHz): 0.281, 0.157, 0.121

54
C[C@H]([C@H]1CCCCS1)[C@@]1(P(C)C)CCCO[C@@H]1OCc1cnn[nH]1 C17H30N3O2PS
S 0.2025 2.0429 1.9889
O 0.4394 -2.2255 -0.0033
H 2.1622 -1.5969 -2.7997
C 0.5972 2.0136 0.2116
H -1.1038 -1.2869 -3.7705
C -1.9704 -3.4035 3.6859
C -2.1673 -2.5268 -1.3601
H 3.1110 3.1676 0.2551
H 1.9150 -3.2611 -0.9110
C 0.0053 -0.9002 0.2943
H 0.8468 -0.4051 0.8008
H -2.4584 -2.9618 4.5355
H -0.3865 2.2821 -2.5096
H -2.8559 -1.0675 -3.8082
H 3.0515 4.4111 2.3946
H -3.0887 -2.8456 -1.8508
C 1.0351 3.3997 -0.2570
H -1.3018 -0.7449 3.1588
C -0.7722 -1.4050 2.4749
C -1.9249 -0.6742 -3.3981
H -2.0444 1.8367 -2.0875
H 1.4680 1.3613 0.1007
H 1.3444 4.7729 2.1563
H 2.5487 1.9857 2.4824
C -1.1116 2.2393 -1.6968
C 1.2692 -1.6146 -2.1725
C 2.1251 4.0368 1.9533
H 0.4178 0.2153 -2.9353
C -1.2064 -2.8086 2.7132
H -0.3343 -3.7704 1.0556
H 2.6126 4.8308 0.0158
C 2.3010 3.8791 0.4483
N -1.3792 -4.9962 2.3419
N -0.8613 -3.8391 1.9137
C 1.7538 2.7229 2.6201
H -1.3304 -3.0615 -1.8034
H -2.2423 -2.7807 -0.3067
H 1.5703 0.4269 -1.6430
C 0.7371 -0.1991 -1.9807
P -2.1128 -0.7007 -1.5634
H 1.6005 2.8497 3.6912
O -1.0782 -0.9787 1.1497
H -1.4570 1.3603 0.1931
H -1.8062 0.3426 -3.7677
H 0.2988 -1.2882 2.6554
H -1.3158 3.2582 -1.3761
H 0.2308 4.1177 -0.0858
H 0.5313 -2.2439 -2.6700
N -2.0491 -4.7387 3.4303
H 2.3975 -1.6570 -0.3323
C 1.5982 -2.2238 -0.8271
C -0.4030 -0.1032 -0.9504
C -0.6304 1.3880 -0.5215
H 1.2213 3.3684 -1.3328